## Computed isomers (gas phase, 298.15 K)

### C8H5ClN2O (±2 kJ/mol)

isomer: relative enthalpy (kJ/mol)
C#Cc1cc(Cl)cc(C(N)=O)n1: 0
CC(=O)C#Cc1ccnc(Cl)n1: 95

### C4H8ClNO2S (±0.8 kJ/mol)

C/N=C(\Cl)CS(C)(=O)=O: 0
C/N=C(/Cl)CS(C)(=O)=O: 17

### C7H10BN3O4 (±1 kJ/mol)

O=C(O)[C@@H]1C[C@H](B(O)O)Nc2[nH]cnc21: 0
O=C(O)[C@@H]1C[C@@H](B(O)O)Nc2[nH]cnc21: 29

### C7H10N2O2 (±0.9 kJ/mol)

C/N=C(\CC#N)CC(=O)OC: 0
C/N=C(/CC#N)CC(=O)OC: 1